## Bond strengths, computed (gas phase, 298.15 K, from a machine-learned potential, ±1.8 kJ/mol)

### CC(C)(C)C(=O)C1CO1

bond	radicals formed	bond dissociation enthalpy (kJ/mol)
C-H	CC(C)(C)C(=O)C1[CH]O1 + hydrogen atom, [H]	436.5
C-H	[CH2]C(C)(C)C(=O)C1CO1 + hydrogen atom, [H]	423.6
C-H	CC(C)(C)C(=O)[C]1CO1 + hydrogen atom, [H]	400.8
C-C	CC(C)(C)[C]=O + [CH]1CO1	358.9
C-C	tert-butyl radical, C[C](C)C + O=[C]C1CO1	337.4
C-C	methyl radical, [CH3] + C[C](C)C(=O)C1CO1	326.2

### O=C(CF)CF

bond	radicals formed	bond dissociation enthalpy (kJ/mol)
C-F	[CH2]C(=O)CF + fluorine atom, [F]	423.8
C-H	O=C([CH]F)CF + hydrogen atom, [H]	377.1
C-C	O=[C]CF + [CH2]F	345.7

### FCCCBr

bond	radicals formed	bond dissociation enthalpy (kJ/mol)
C-F	fluorine atom, [F] + [CH2]CCBr	474.4
C-H	F[CH]CCBr + hydrogen atom, [H]	419.4
C-H	FCC[CH]Br + hydrogen atom, [H]	415.4
C-H	FC[CH]CBr + hydrogen atom, [H]	409.9
C-C	[CH2]CF + [CH2]Br	380.2
C-C	[CH2]F + [CH2]CBr	376.8
C-Br	[CH2]CCF + bromine atom, [Br]	298.9

### CSC(O)S

bond	radicals formed	bond dissociation enthalpy (kJ/mol)
O-H	CSC([O])S + hydrogen atom, [H]	428.4
C-H	[CH2]SC(O)S + hydrogen atom, [H]	397.3
C-H	CS[C](O)S + hydrogen atom, [H]	373.7
C-O	CS[CH]S + hydroxyl radical, [OH]	361.0
S-H	CSC(O)[S] + hydrogen atom, [H]	354.3
C-S	methyl radical, [CH3] + OC([S])S	303.7
C-S	CS[CH]O + sulfanyl radical, [SH]	284.8
C-S	C[S] + O[CH]S	278.7

### FC(F)C#CCC1CO1

bond	radicals formed	bond dissociation enthalpy (kJ/mol)
C-C	[C]#CC(F)F + [CH2]C1CO1	518.5
C-C	F[CH]F + [C]#CCC1CO1	514.9
C-F	fluorine atom, [F] + F[CH]C#CCC1CO1	447.2
C-H	FC(F)C#CCC1[CH]O1 + hydrogen atom, [H]	436.3
C-H	FC(F)C#CC[C]1CO1 + hydrogen atom, [H]	431.9
C-H	F[C](F)C#CCC1CO1 + hydrogen atom, [H]	396.7
C-H	FC(F)C#C[CH]C1CO1 + hydrogen atom, [H]	370.1
C-C	[CH2]C#CC(F)F + [CH]1CO1	355.7

### CC1CN(P(C)C)CN1

bond	radicals formed	bond dissociation enthalpy (kJ/mol)
C-H	[CH2]C1CN(P(C)C)CN1 + hydrogen atom, [H]	427.6
C-H	[CH2]P(C)N1CNC(C)C1 + hydrogen atom, [H]	405.4
C-H	C[C]1CN(P(C)C)CN1 + hydrogen atom, [H]	388.9
N-H	CC1CN(P(C)C)C[N]1 + hydrogen atom, [H]	386.1
C-H	CC1[CH]N(P(C)C)CN1 + hydrogen atom, [H]	376.4
C-H	CC1CN(P(C)C)[CH]N1 + hydrogen atom, [H]	370.4
C-C	methyl radical, [CH3] + CP(C)N1C[CH]NC1	354.6
N-P	CC1C[N]CN1 + C[P]C	289.7
C-P	C[P]N1CNC(C)C1 + methyl radical, [CH3]	288.3

### C=CC(C)Cl

bond	radicals formed	bond dissociation enthalpy (kJ/mol)
C-H	[CH]=CC(C)Cl + hydrogen atom, [H]	466.6
C-H	C=[C]C(C)Cl + hydrogen atom, [H]	452.2
C-H	[CH2]C(Cl)C=C + hydrogen atom, [H]	425.4
C-C	vinyl radical, [CH]=C + C[CH]Cl	410.5
C-H	C=C[C](C)Cl + hydrogen atom, [H]	345.1
C-C	C=C[CH]Cl + methyl radical, [CH3]	314.1
C-Cl	C=C[CH]C + chlorine atom, [Cl]	293.1

### C=CN(C)CC(N)=O

bond	radicals formed	bond dissociation enthalpy (kJ/mol)
N-H	C=CN(C)CC([NH])=O + hydrogen atom, [H]	480.0
C-H	[CH]=CN(C)CC(N)=O + hydrogen atom, [H]	476.6
C-H	C=[C]N(C)CC(N)=O + hydrogen atom, [H]	448.6
C-N	C=CN(C)C[C]=O + amino radical, [NH2]	415.9
C-N	vinyl radical, [CH]=C + C[N]CC(N)=O	395.0
C-H	[CH2]N(C=C)CC(N)=O + hydrogen atom, [H]	382.2
C-H	C=CN(C)[CH]C(N)=O + hydrogen atom, [H]	367.3
C-C	[CH2]N(C)C=C + N[C]=O	329.1
C-N	C=C[N]CC(N)=O + methyl radical, [CH3]	286.4
C-N	C=C[N]C + [CH2]C(N)=O	283.3